# Vibrations (computed, gas phase, harmonic)

## Cl[C@H](NC1CCCCC1)c1ccnnn1, C10H15ClN4

Frequencies (harmonic, cm-1): 34, 40, 56, 74, 104, 156, 194, 229, 237, 272, 304, 332, 357, 422, 440, 462, 469, 516, 588, 627, 671, 685, 748, 801, 807, 810, 864, 865, 892, 905, 915, 946, 977, 1001, 1008, 1023, 1056, 1072, 1094, 1098, 1112, 1142, 1162, 1178, 1194, 1224, 1247, 1275, 1292, 1295, 1299, 1307, 1344, 1350, 1372, 1378, 1389, 1393, 1412, 1415, 1438, 1487, 1492, 1494, 1499, 1512, 1542, 1586, 1622, 2974, 3020, 3021, 3025, 3026, 3028, 3071, 3075, 3080, 3083, 3087, 3142, 3199, 3214, 3534
Zero-point energy: 157.5 kcal/mol
Entropy at 298.15 K (vibrations below 60 cm^-1 counted as 60): 493.7 J/(mol K)
Rotational constants (GHz): 1.239, 0.253, 0.233

## C=C(/C=C/COC)NC(C)=O, C8H13NO2

Frequencies (harmonic, cm-1): 21, 37, 45, 68, 101, 126, 136, 173, 227, 248, 308, 366, 396, 457, 481, 496, 535, 603, 638, 666, 747, 829, 894, 902, 948, 972, 984, 988, 1030, 1054, 1058, 1108, 1158, 1185, 1218, 1265, 1293, 1324, 1331, 1350, 1396, 1406, 1439, 1478, 1478, 1496, 1498, 1500, 1519, 1560, 1655, 1710, 1768, 2997, 3001, 3054, 3064, 3089, 3129, 3142, 3145, 3160, 3164, 3178, 3302, 3662
Zero-point energy: 126.9 kcal/mol
Entropy at 298.15 K (vibrations below 60 cm^-1 counted as 60): 478.3 J/(mol K)
Rotational constants (GHz): 2.151, 0.442, 0.399

## NCc1cccc(C(=O)O)c1, C8H9NO2

Frequencies (harmonic, cm-1): 39, 56, 144, 160, 183, 269, 282, 346, 414, 428, 480, 527, 581, 620, 640, 703, 736, 767, 831, 852, 885, 937, 959, 997, 1010, 1018, 1077, 1112, 1120, 1178, 1183, 1196, 1254, 1292, 1340, 1348, 1388, 1421, 1485, 1512, 1524, 1634, 1656, 1663, 1796, 3001, 3057, 3189, 3191, 3206, 3222, 3504, 3593, 3780
Zero-point energy: 101.2 kcal/mol
Entropy at 298.15 K (vibrations below 60 cm^-1 counted as 60): 413.6 J/(mol K)
Rotational constants (GHz): 2.397, 0.649, 0.522